Computed electron affinities of radicals (isolated molecules, 298.15 K, machine-learned potential, ±0.5 kcal/mol):

| radical | anion | electron affinity (kcal/mol) |
| --- | --- | --- |
| FC(F)(F)C1=N[N]CC1 | FC(F)(F)C1=N[N-]CC1 | 47.3 |
| [C]#CCC(=O)OCCC | [C-]#CCC(=O)OCCC | 74.4 |
| C#C[CH]C(=O)OCCC | C#C[CH-]C(=O)OCCC | 47.2 |
| [O]C(=O)c1ccc(Cl)[nH]1 | O=C([O-])c1ccc(Cl)[nH]1 | 89.8 |
| O=C(O)C1=CC=C(Cl)[N]1 | O=C(O)c1ccc(Cl)[n-]1 | 72.3 |